Reaction enthalpies from bond strengths, calculated (gas phase, 298.15 K, bond dissociation enthalpies in kJ/mol, ±2 kJ/mol):

C=CCC=CCC(N)=O + O → NO + C=CCC=CCC=O; broken N-C in C=CCC=CCC(N)=O 415.0, O-H in O 496.4; formed N-O in NO 265.9, C-H in C=CCC=CCC=O 371.8; ΔH 911.4 - 637.7 = 273.7 kJ/mol